Computed isomers (isolated molecules, 298.15 K)

C5H8O4S (±1.9 kJ/mol)

| isomer | relative enthalpy (kJ/mol) |
| --- | --- |
| COC(=O)C[C@H](S)C(=O)O | 0 |
| COC(=O)[C@H](CS)C(=O)O | 7 |

C6H12BNO4 (±0.9 kJ/mol)

| isomer | relative enthalpy (kJ/mol) |
| --- | --- |
| O=[N+]([O-])[C@@H]1CC[C@@H](B(O)O)CC1 | 0 |
| O=[N+]([O-])[C@@H]1CC[C@H](B(O)O)CC1 | 1 |

C13H17N3O4S2 (±1.3 kJ/mol)

| isomer | relative enthalpy (kJ/mol) |
| --- | --- |
| CS(=O)(=O)[C@]1(OC(=O)[C@@H]2CCCCS2)CCc2nncnc21 | 0 |
| CS(=O)(=O)[C@]1(OC(=O)[C@H]2CCCCS2)CCc2nncnc21 | 4 |

C11H13Cl (±2 kJ/mol)

| isomer | relative enthalpy (kJ/mol) |
| --- | --- |
| C[C@H]1CCc2cccc(Cl)c2C1 | 0 |
| Cc1cc(Cl)cc2c1C[C@H](C)C2 | 5 |
| C=C[C@H](Cl)Cc1ccc(C)cc1 | 86 |

C8H16N2O (±0.9 kJ/mol)

| isomer | relative enthalpy (kJ/mol) |
| --- | --- |
| C[C@H](O)[C@@]12CCN[C@@H]1NCC2 | 0 |
| C[C@H](O)[C@@]12CCN[C@H]1NCC2 | 56 |

C5H8ClNO2 (±0.8 kJ/mol)

| isomer | relative enthalpy (kJ/mol) |
| --- | --- |
| N#C[C@H](O)[C@@H](O)CCCl | 0 |
| N#C[C@H](O)[C@H](O)CCCl | 4 |